Geometry (computed, isolated molecules, Å, at the energy minimum):

**O=C(O)N1CCC(F)CC1, C6H10FNO2**

20
C6H10FNO2
O 0.639 2.837 0.467
C 0.171 1.853 1.002
O 0.242 1.665 2.345
N -0.485 0.851 0.374
C -0.801 -0.424 1.001
C 0.208 -1.483 0.568
C 0.305 -1.555 -0.944
F -0.912 -2.054 -1.428
C 0.539 -0.197 -1.576
C -0.480 0.821 -1.080
H 0.693 2.451 2.671
H -0.809 -0.304 2.078
H -1.801 -0.715 0.679
H -0.076 -2.460 0.957
H 1.192 -1.232 0.969
H 1.071 -2.266 -1.251
H 0.487 -0.292 -2.661
H 1.544 0.141 -1.315
H -1.479 0.544 -1.416
H -0.249 1.818 -1.439

Rotational constants (GHz): 2.754, 0.930, 0.790

**COc1ccc(C/C=C/c2ccco2)cc1, C14H14O2**

30
C14H14O2
C -2.241 -4.523 -0.364
O -2.549 -3.297 -0.995
C -1.530 -2.407 -1.142
C -1.856 -1.212 -1.786
C -0.885 -0.247 -1.986
C 0.431 -0.442 -1.557
C 1.467 0.631 -1.737
C 1.542 1.621 -0.607
C 0.767 1.598 0.484
C 0.847 2.552 1.566
C 0.136 2.669 2.723
C 0.661 3.807 3.411
C 1.648 4.295 2.622
O 1.779 3.546 1.494
C 0.737 -1.635 -0.916
C -0.228 -2.621 -0.703
H -1.903 -4.366 0.662
H -1.475 -5.070 -0.916
H -3.161 -5.097 -0.357
H -2.872 -1.066 -2.123
H -1.149 0.676 -2.485
H 2.452 0.174 -1.864
H 1.273 1.177 -2.664
H 2.286 2.403 -0.703
H 0.015 0.829 0.604
H -0.662 2.019 3.037
H 0.348 4.206 4.359
H 2.323 5.125 2.714
H 1.747 -1.807 -0.568
H 0.051 -3.536 -0.204

Rotational constants (GHz): 1.152, 0.215, 0.196